Computed bond strengths (gas phase, 298.15 K, ±0.5 kcal/mol):

CC1COCCC1C#N

bond	radicals formed	bond dissociation enthalpy (kcal/mol)
C-H	CC1COCC[C]1C#N + [H] (hydrogen atom)	90.7
C-C	[CH3] (methyl radical) + N#CC1[CH]COCC1	92.5
C-H	CC1CO[CH]CC1C#N + [H] (hydrogen atom)	96.3
C-H	CC1[CH]OCCC1C#N + [H] (hydrogen atom)	96.4
C-H	C[C]1COCCC1C#N + [H] (hydrogen atom)	99.5
C-H	CC1COC[CH]C1C#N + [H] (hydrogen atom)	101.7
C-H	[CH2]C1COCCC1C#N + [H] (hydrogen atom)	102.2
C-C	CC1[CH]CCOC1 + [C]#N	120.3

C=C(C=CC1CC1)C(C)C

bond	radicals formed	bond dissociation enthalpy (kcal/mol)
C-C	C=C([CH]C)C=CC1CC1 + [CH3] (methyl radical)	76.4
C-H	C=C(C=CC1CC1)[C](C)C + [H] (hydrogen atom)	86.2
C-C	C=[C]C=CC1CC1 + C[CH]C (isopropyl radical)	86.5
C-H	C=C(C=C[C]1CC1)C(C)C + [H] (hydrogen atom)	90.0
C-H	C=C([C]=CC1CC1)C(C)C + [H] (hydrogen atom)	100.5
C-H	[CH2]C(C)C(=C)C=CC1CC1 + [H] (hydrogen atom)	100.6
C-H	C=C(C=[C]C1CC1)C(C)C + [H] (hydrogen atom)	106.0
C-H	C=C(C=CC1[CH]C1)C(C)C + [H] (hydrogen atom)	109.6
C-C	[CH]=CC(=C)C(C)C + [CH]1CC1	109.7
C-C	C=[C]C(C)C + [CH]=CC1CC1	111.6
C-H	[CH]=C(C=CC1CC1)C(C)C + [H] (hydrogen atom)	112.1

CCc1ccnc(C#N)c1

bond	radicals formed	bond dissociation enthalpy (kcal/mol)
C-C	[CH3] (methyl radical) + [CH2]c1ccnc(C#N)c1	79.0
C-H	C[CH]c1ccnc(C#N)c1 + [H] (hydrogen atom)	88.0
C-H	[CH2]Cc1ccnc(C#N)c1 + [H] (hydrogen atom)	102.1
C-C	[CH2]C (ethyl radical) + N#Cc1c[c]ccn1	103.7
C-H	CCc1c[c]nc(C#N)c1 + [H] (hydrogen atom)	108.2
C-H	CCc1[c]cnc(C#N)c1 + [H] (hydrogen atom)	113.8
C-H	CCc1[c]c(C#N)ncc1 + [H] (hydrogen atom)	114.4
C-C	CCc1c[c]ncc1 + [C]#N	126.5

CC(C)(C)c1c[nH]c(CO)n1

bond	radicals formed	bond dissociation enthalpy (kcal/mol)
C-C	[CH3] (methyl radical) + C[C](C)c1c[nH]c(CO)n1	77.4
C-O	[CH2]c1nc(C(C)(C)C)c[nH]1 + [OH] (hydroxyl radical)	81.7
C-H	CC(C)(C)c1c[nH]c([CH]O)n1 + [H] (hydrogen atom)	82.1
N-H	CC(C)(C)C1=C[N]C(CO)=N1 + [H] (hydrogen atom)	91.7
C-H	[CH2]C(C)(C)c1c[nH]c(CO)n1 + [H] (hydrogen atom)	102.8
O-H	CC(C)(C)c1c[nH]c(C[O])n1 + [H] (hydrogen atom)	104.8
C-C	CC(C)(C)c1c[nH][c]n1 + [CH2]O	105.7
C-C	C[C](C)C (tert-butyl radical) + OCc1n[c]c[nH]1	106.9
C-H	CC(C)(C)c1[c][nH]c(CO)n1 + [H] (hydrogen atom)	120.0

FC(F)(F)Oc1cccs1 (2-trifluoromethoxythiophene)

bond	radicals formed	bond dissociation enthalpy (kcal/mol)
C-O	F[C](F)F + [O]c1cccs1	64.4
C-O	[O]C(F)(F)F + [c]1cccs1	109.0
C-H	FC(F)(F)Oc1c[c]cs1 + [H] (hydrogen atom)	115.6
C-H	FC(F)(F)Oc1cc[c]s1 + [H] (hydrogen atom)	116.8
C-H	FC(F)(F)Oc1[c]ccs1 + [H] (hydrogen atom)	117.3
C-F	[F] (fluorine atom) + F[C](F)Oc1cccs1	126.9

CC(C)(C)c1c[nH]c2cc(F)ccc12

bond	radicals formed	bond dissociation enthalpy (kcal/mol)
C-C	[CH3] (methyl radical) + C[C](C)c1c[nH]c2cc(F)ccc12	76.9
N-H	CC(C)(C)C1=C[N]c2cc(F)ccc21 + [H] (hydrogen atom)	90.0
C-H	[CH2]C(C)(C)c1c[nH]c2cc(F)ccc12 + [H] (hydrogen atom)	101.9
C-C	C[C](C)C (tert-butyl radical) + Fc1ccc2[c]c[nH]c2c1	106.7
C-H	CC(C)(C)c1c[nH]c2cc(F)c[c]c12 + [H] (hydrogen atom)	112.1
C-H	CC(C)(C)c1c[nH]c2cc(F)[c]cc12 + [H] (hydrogen atom)	115.3
C-H	CC(C)(C)c1c[nH]c2[c]c(F)ccc12 + [H] (hydrogen atom)	116.0
C-H	CC(C)(C)c1[c][nH]c2cc(F)ccc12 + [H] (hydrogen atom)	118.9
C-F	CC(C)(C)c1c[nH]c2c[c]ccc12 + [F] (fluorine atom)	126.5

O=CCC(=O)C=CCC1CC1

bond	radicals formed	bond dissociation enthalpy (kcal/mol)
C-C	[CH2]C=O + O=[C]C=CCC1CC1	75.1
C-C	[CH]=O (formyl radical) + [CH2]C(=O)C=CCC1CC1	76.6
C-H	O=CCC(=O)C=C[CH]C1CC1 + [H] (hydrogen atom)	80.3
C-C	[CH2]C=CC(=O)CC=O + [CH]1CC1	81.9
C-H	O=C[CH]C(=O)C=CCC1CC1 + [H] (hydrogen atom)	89.7
C-H	O=[C]CC(=O)C=CCC1CC1 + [H] (hydrogen atom)	89.9
C-C	O=[C]CC=O + [CH]=CCC1CC1	98.4
C-C	[CH]=CC(=O)CC=O + [CH2]C1CC1	99.6
C-H	O=CCC(=O)C=CC[C]1CC1 + [H] (hydrogen atom)	106.7
C-H	O=CCC(=O)C=[C]CC1CC1 + [H] (hydrogen atom)	107.6
C-H	O=CCC(=O)C=CCC1[CH]C1 + [H] (hydrogen atom)	109.0
C-H	O=CCC(=O)[C]=CCC1CC1 + [H] (hydrogen atom)	110.0

NC(=O)c1cccc(CC[N+](=O)[O-])c1

bond	radicals formed	bond dissociation enthalpy (kcal/mol)
C-N	[CH2]Cc1cccc(C(N)=O)c1 + O=[N+][O-]	63.1
C-C	[CH2]c1cccc(C(N)=O)c1 + [CH2][N+](=O)[O-]	79.6
C-H	NC(=O)c1cccc([CH]C[N+](=O)[O-])c1 + [H] (hydrogen atom)	89.2
C-H	NC(=O)c1cccc(C[CH][N+](=O)[O-])c1 + [H] (hydrogen atom)	97.3
C-N	[NH2] (amino radical) + O=[C]c1cccc(CC[N+](=O)[O-])c1	98.9
C-C	N[C]=O + O=[N+]([O-])CCc1c[c]ccc1	101.3
C-C	NC(=O)c1c[c]ccc1 + [CH2]C[N+](=O)[O-]	105.2
C-H	NC(=O)c1[c]c(CC[N+](=O)[O-])ccc1 + [H] (hydrogen atom)	110.8
N-H	[NH]C(=O)c1cccc(CC[N+](=O)[O-])c1 + [H] (hydrogen atom)	111.3
C-H	NC(=O)c1[c]ccc(CC[N+](=O)[O-])c1 + [H] (hydrogen atom)	111.6
C-H	NC(=O)c1cc[c]c(CC[N+](=O)[O-])c1 + [H] (hydrogen atom)	112.7
C-H	NC(=O)c1c[c]cc(CC[N+](=O)[O-])c1 + [H] (hydrogen atom)	113.0